**Reaction enthalpies from bond strengths (computed, gas phase, 298.15 K, bond dissociation enthalpies in kJ/mol, from a machine-learned potential, ±2 kJ/mol)**

NC(=O)CC=NCS + CCl → CSCN=CCC(N)=O + Cl: ΔH -28 kJ/mol
  broken: S-H in NC(=O)CC=NCS 365, C-Cl in CCl 350
  formed: S-C in CSCN=CCC(N)=O 312, H-Cl in Cl 431